## Isomers (calculated, gas phase, 298.15 K)

### C7H9N (±0.18 kcal/mol)

isomer,relative enthalpy (kcal/mol)
C#CCC/N=C\C=C,3.4
C#CCC/N=C/C=C,0.0

### C11H16O3S (±0.2 kcal/mol)

isomer,relative enthalpy (kcal/mol)
COC(=O)[C@]12CSCC[C@@H]1C[C@H]1OC[C@@H]12,30.1
COC(=O)[C@]12CSCC[C@H]1C[C@@H]1OC[C@H]12,28.2
COC(=O)[C@]12CSCC[C@H]1C[C@H]1OC[C@@H]12,27.5
COC(=O)[C@]12CSCC[C@H]1C[C@H]1OC[C@H]12,0.0

### C10H17NOSi (±0.6 kcal/mol)

isomer,relative enthalpy (kcal/mol)
COc1ccc(C[SiH2]N(C)C)cc1,48.3
C[Si](C)(C)OCCc1cccnc1,0.0